Molecules relaxed and distorted: calculated positions (Å); atoms in the order of the SMILES, hydrogens last

## COC(=O)[C@H]1CCC=C1C(F)(F)F

Relaxed:
atom x y z
C1 2.92 1.57 -0.59
O2 2.01 0.88 0.27
C3 0.73 0.93 -0.11
O4 0.34 1.56 -1.06
C5 -0.16 0.10 0.79
C6 -1.52 0.79 1.03
C7 -2.49 0.19 -0.01
C8 -1.83 -1.11 -0.37
C9 -0.58 -1.16 0.07
C10 0.37 -2.29 -0.16
F11 0.89 -2.73 0.99
F12 1.40 -1.91 -0.93
F13 -0.21 -3.33 -0.76
H14 2.66 2.62 -0.64
H15 2.88 1.14 -1.59
H16 3.90 1.43 -0.16
H17 0.37 -0.11 1.71
H18 -1.86 0.54 2.03
H19 -1.45 1.87 0.95
H20 -3.49 0.06 0.38
H21 -2.56 0.82 -0.90
H22 -2.31 -1.89 -0.94

1.90 eV higher:
atom x y z
C1 2.93 1.52 -0.58
O2 2.00 0.88 0.28
C3 0.73 0.96 -0.15
O4 0.34 1.60 -1.00
C5 -0.23 0.00 0.81
C6 -1.51 0.84 1.06
C7 -2.49 0.17 -0.01
C8 -1.76 -1.10 -0.39
C9 -0.66 -1.15 0.05
C10 0.35 -2.23 -0.18
F11 0.89 -2.76 0.97
F12 1.41 -1.86 -0.89
F13 -0.20 -3.34 -0.80
H14 2.70 2.63 -0.63
H15 2.91 1.11 -1.56
H16 3.91 1.48 -0.20
H17 0.41 -0.17 1.76
H18 -1.86 0.54 2.09
H19 -1.46 1.93 0.91
H20 -3.51 0.05 0.44
H21 -2.63 0.75 -0.93
H22 -2.29 -1.89 -0.92

## C#C/C=C\[C@H](O)C(=C)C

Relaxed:
atom x y z
C1 0.29 1.98 -2.76
C2 -0.32 1.03 -2.35
C3 -1.08 -0.09 -1.88
C4 -0.71 -0.86 -0.85
C5 0.55 -0.69 -0.04
O6 1.25 -1.92 0.02
C7 0.22 -0.23 1.35
C8 0.40 -1.02 2.41
C9 -0.32 1.17 1.45
H10 0.84 2.81 -3.13
H11 -2.00 -0.29 -2.39
H12 -1.34 -1.68 -0.54
H13 1.17 0.08 -0.52
H14 1.44 -2.19 -0.88
H15 0.81 -2.01 2.31
H16 0.16 -0.67 3.40
H17 -1.22 1.28 0.85
H18 0.41 1.89 1.06
H19 -0.55 1.42 2.48

0.50 eV higher:
atom x y z
C1 0.29 1.98 -2.76
C2 -0.32 1.03 -2.35
C3 -1.08 -0.09 -1.88
C4 -0.71 -0.86 -0.85
C5 0.55 -0.69 -0.04
O6 1.25 -1.92 0.02
C7 0.22 -0.23 1.35
C8 0.40 -1.02 2.41
C9 -0.32 1.17 1.45
H10 0.84 2.81 -3.13
H11 -2.00 -0.29 -2.39
H12 -1.34 -1.68 -0.54
H13 1.30 0.23 -0.61
H14 1.44 -2.19 -0.88
H15 0.81 -2.01 2.31
H16 0.16 -0.67 3.40
H17 -1.22 1.28 0.85
H18 0.41 1.89 1.06
H19 -0.55 1.42 2.48

## CC[C@H](C(=O)O)c1ccc(Cl)cc1

1.91 eV higher:
atom x y z
C1 -1.98 -2.56 -0.30
C2 -1.36 -1.31 0.32
C3 -0.32 -0.67 -0.59
C4 0.87 -1.59 -0.79
O5 1.32 -2.33 0.04
O6 1.40 -1.47 -2.02
C7 0.24 0.41 0.10
C8 -0.06 1.84 -0.70
C9 0.38 3.06 -0.19
C10 1.08 3.06 1.01
Cl11 1.64 4.57 1.65
C12 1.35 1.88 1.69
C13 0.90 0.68 1.16
H14 -1.22 -3.33 -0.45
H15 -2.44 -2.34 -1.26
H16 -2.74 -2.98 0.36
H17 -0.89 -1.55 1.27
H18 -2.13 -0.57 0.51
H19 -0.75 -0.48 -1.58
H20 2.18 -2.04 -2.04
H21 -0.61 1.83 -1.64
H22 0.18 3.98 -0.71
H23 1.90 1.92 2.62
H24 1.12 -0.24 1.69

Relaxed:
atom x y z
C1 -1.98 -2.56 -0.30
C2 -1.36 -1.31 0.32
C3 -0.32 -0.67 -0.59
C4 0.87 -1.59 -0.79
O5 1.32 -2.33 0.04
O6 1.40 -1.47 -2.02
C7 0.19 0.65 -0.04
C8 -0.06 1.84 -0.70
C9 0.38 3.06 -0.19
C10 1.08 3.06 1.01
Cl11 1.64 4.57 1.65
C12 1.35 1.88 1.69
C13 0.90 0.68 1.16
H14 -1.22 -3.33 -0.45
H15 -2.44 -2.34 -1.26
H16 -2.74 -2.98 0.36
H17 -0.89 -1.55 1.27
H18 -2.13 -0.57 0.51
H19 -0.75 -0.48 -1.58
H20 2.18 -2.04 -2.04
H21 -0.61 1.83 -1.64
H22 0.18 3.98 -0.71
H23 1.90 1.92 2.62
H24 1.12 -0.24 1.69